Reaction thermochemistry (computed, isolated molecules, 298.15 K, ±0.5 to 1 kcal/mol)

reaction: ΔH (kcal/mol); Gibbs energy of reaction (kcal/mol)
Clc1nccnn1 + O[N+](=O)[O-] → O=[N+]([O-])c1cnnc(Cl)n1 + O: -22.5; -21.3
Clc1nccnn1 + O[N+](=O)[O-] → O=[N+]([O-])c1cnc(Cl)nn1 + O: -21.9; -20.7
Clc1ncn[nH]1 + ClCl → Clc1n[nH]c(Cl)n1 + Cl: -26.1; -25.6
Clc1ncn[nH]1 + O[N+](=O)[O-] → O=[N+]([O-])c1n[nH]c(Cl)n1 + O: -20.4; -19.2
Clc1ncncn1 + O[N+](=O)[O-] → O=[N+]([O-])c1ncnc(Cl)n1 + O: -20.7; -19.9
Clc1ncncn1 + ClCl → Clc1ncnc(Cl)n1 + Cl: -29.1; -28.6
Clc1ncno1 + O[N+](=O)[O-] → O=[N+]([O-])c1noc(Cl)n1 + O: -16.2; -15.1
Clc1ncno1 + ClCl → Clc1noc(Cl)n1 + Cl: -25.0; -24.5
Clc1nnc(CSC23NCCC2CNCS3)[nH]1 + ClCl → Clc1nnc(CSC23NC(Cl)CC2CNCS3)[nH]1 + Cl: -30.8; -30.6
Clc1nnc(CSC23NCCC2CNCS3)[nH]1 + OO → O=S1CNCC2CCNC21SCc1nnc(Cl)[nH]1 + O: -54.9; -53.7
Clc1nnc[nH]1 + O[N+](=O)[O-] → O=[N+]([O-])c1nnc(Cl)[nH]1 + O: -21.3; -20.0
Clc1nnc[nH]1 + ClCl → Clc1nnc(Cl)[nH]1 + Cl: -25.5; -24.7
Clc1nnccc1Oc1nc2ccccc2[nH]1 + O[N+](=O)[O-] → O=[N+]([O-])c1cc(Oc2nc3ccccc3[nH]2)c(Cl)nn1 + O: -24.1; -22.7
Clc1nnccc1Oc1nc2ccccc2[nH]1 + ClCl → Clc1ccc2nc(Oc3ccnnc3Cl)[nH]c2c1 + Cl: -28.6; -28.0
Clc1nncs1 + O[N+](=O)[O-] → O=[N+]([O-])c1nnc(Cl)s1 + O: -19.3; -18.2
Clc1nncs1 + ClCl → Clc1nnc(Cl)s1 + Cl: -25.2; -24.3
Clc1sncc1NCc1ccccn1 + ClCl → Clc1ccnc(CNc2cnsc2Cl)c1 + Cl: -28.8; -27.4
Clc1sncc1NCc1ccccn1 + O[N+](=O)[O-] → O=[N+]([O-])c1nsc(Cl)c1NCc1ccccn1 + O: -26.4; -23.9